# Enthalpies of homolysis (calculated, gas phase, 298.15 K, some bonds left out, from a machine-learned potential, ±2 kJ/mol)

## vinyl acetate, C=COC(C)=O

bond: radicals formed; enthalpy of homolysis (kJ/mol)
C-O: C=C[O] + acetyl radical, C[C]=O; 318.7
C-C: C=CO[C]=O + methyl radical, [CH3]; 395.9
C-H: [CH2]C(=O)OC=C + hydrogen atom, [H]; 411.4
C-O: vinyl radical, [CH]=C + CC([O])=O; 419.5
C-H: C=[C]OC(C)=O + hydrogen atom, [H]; 472.3
C-H: [CH]=COC(C)=O + hydrogen atom, [H]; 477.4

## COc1cc(S)nc(S)n1

C-O: methyl radical, [CH3] + [O]c1cc(S)nc(S)n1; 333.9
C-S: COc1c[c]nc(S)n1 + sulfanyl radical, [SH]; 361.6
C-S: COc1cc(S)n[c]n1 + sulfanyl radical, [SH]; 364.9
S-H: COc1cc([S])nc(S)n1 + hydrogen atom, [H]; 370.9
S-H: COc1cc(S)nc([S])n1 + hydrogen atom, [H]; 374.7
C-H: [CH2]Oc1cc(S)nc(S)n1 + hydrogen atom, [H]; 415.3
C-O: methoxy radical, C[O] + Sc1c[c]nc(S)n1; 446.3
C-H: COc1[c]c(S)nc(S)n1 + hydrogen atom, [H]; 490.1

## COCN(C)c1sc2ccncc2c1NO

N-O: COCN(C)c1sc2ccncc2c1[NH] + hydroxyl radical, [OH]; 182.0
C-N: [CH2]OC + C[N]c1sc2ccncc2c1NO; 244.9
C-N: COC[N]c1sc2ccncc2c1NO + methyl radical, [CH3]; 246.6
O-H: COCN(C)c1sc2ccncc2c1N[O] + hydrogen atom, [H]; 306.4
N-H: COCN(C)c1sc2ccncc2c1[N]O + hydrogen atom, [H]; 313.6
C-O: methoxy radical, C[O] + [CH2]N(C)c1sc2ccncc2c1NO; 345.8
C-N: COCN(C)c1[c]c2cnccc2s1 + [NH]O; 358.2
C-H: [CH2]N(COC)c1sc2ccncc2c1NO + hydrogen atom, [H]; 388.6
C-H: CO[CH]N(C)c1sc2ccncc2c1NO + hydrogen atom, [H]; 394.9
C-H: [CH2]OCN(C)c1sc2ccncc2c1NO + hydrogen atom, [H]; 407.2
C-N: C[N]COC + ONc1[c]sc2ccncc12; 427.3
C-H: COCN(C)c1sc2ccn[c]c2c1NO + hydrogen atom, [H]; 447.1
C-H: COCN(C)c1sc2c[c]ncc2c1NO + hydrogen atom, [H]; 451.4
C-H: COCN(C)c1sc2[c]cncc2c1NO + hydrogen atom, [H]; 475.9